## Calculated geometry and vibrations (gas phase, Å, at the energy minimum)

### Nc1ccc([C@H]2CCC=C[C@H]2[SiH3])cc1, C12H17NSi

Harmonic vibrations (cm^-1): 44, 54, 84, 128, 149, 176, 194, 242, 264, 269, 296, 366, 409, 417, 430, 461, 490, 526, 559, 593, 642, 643, 652, 681, 724, 745, 773, 817, 830, 845, 860, 884, 926, 940, 949, 957, 968, 971, 981, 993, 999, 1034, 1043, 1071, 1090, 1118, 1146, 1150, 1190, 1201, 1207, 1242, 1261, 1303, 1307, 1319, 1331, 1346, 1357, 1376, 1404, 1423, 1470, 1486, 1500, 1559, 1631, 1657, 1676, 1692, 2237, 2243, 2251, 2993, 3004, 3017, 3035, 3062, 3085, 3148, 3159, 3170, 3172, 3178, 3195, 3563, 3665
Zero-point energy: 162.5 kcal/mol
Entropy at 298.15 K (vibrations below 60 cm^-1 counted as 60): 481.5 J/(mol K)
Rotational constants (GHz): 1.333, 0.351, 0.326

31
Nc1ccc([C@H]2CCC=C[C@H]2[SiH3])cc1 C12H17NSi
C 3.0263 -0.1245 -0.7574
C 2.9098 0.4977 1.6582
H 4.7246 0.1096 0.4364
C 1.5366 -0.0827 -0.9387
H 1.3182 0.4662 -1.8629
H -5.1665 0.4876 -1.2884
H -5.2230 -0.6622 -0.0949
C -2.7784 -0.4662 0.7185
C -2.7020 1.2056 -0.9976
N -4.8333 0.2221 -0.3765
Si 0.8737 -1.8233 -1.2734
C -1.4049 -0.3409 0.8963
H 1.7988 -2.4791 -2.2227
C -1.3334 1.3214 -0.8116
H -0.9228 -0.9553 1.6441
H 3.3569 -0.0303 2.5028
C -3.4443 0.3008 -0.2351
H 0.8787 0.6084 2.3913
H 1.3034 -0.9202 1.6340
C 1.4262 0.1628 1.5594
H 3.0405 1.5642 1.8664
H -0.4734 -1.7933 -1.8764
C 0.8497 0.6534 0.2338
C -0.6528 0.5493 0.1324
C 3.6426 0.1430 0.3977
H -0.7782 2.0297 -1.4150
H -3.3388 -1.1623 1.3296
H -3.2037 1.8238 -1.7313
H 1.1160 1.7127 0.1398
H 3.6209 -0.3898 -1.6241
H 0.8324 -2.6283 -0.0347

### Nc1ccc([C@H]2CCC=C[C@@H]2[SiH3])cc1, C12H17NSi

Harmonic vibrations (cm^-1): 38, 42, 71, 113, 127, 156, 215, 236, 248, 267, 276, 374, 391, 408, 418, 448, 494, 538, 552, 605, 642, 645, 654, 672, 720, 743, 789, 821, 830, 839, 858, 885, 934, 937, 948, 960, 966, 970, 980, 993, 1002, 1033, 1047, 1084, 1098, 1104, 1143, 1148, 1196, 1199, 1214, 1235, 1247, 1284, 1303, 1308, 1346, 1353, 1370, 1375, 1390, 1426, 1472, 1483, 1494, 1558, 1632, 1657, 1675, 1690, 2237, 2240, 2255, 2987, 3000, 3016, 3028, 3064, 3083, 3139, 3162, 3163, 3168, 3179, 3181, 3563, 3665
Zero-point energy: 162.3 kcal/mol
Entropy at 298.15 K (vibrations below 60 cm^-1 counted as 60): 487.6 J/(mol K)
Rotational constants (GHz): 1.187, 0.352, 0.307

31
Nc1ccc([C@H]2CCC=C[C@@H]2[SiH3])cc1 C12H17NSi
H -1.3355 -0.6563 0.9031
C -1.1125 1.8737 2.2223
H 0.7444 -1.5206 1.9931
C 0.2967 -1.8756 -2.4764
H 2.7787 -1.0770 -4.4356
H 1.3482 0.1301 2.0731
H -2.4703 3.2380 -0.2260
C 0.4379 -0.4757 2.0599
H 0.2846 -0.3298 4.2092
C 1.4951 0.0233 -0.8596
H 3.0578 0.0695 -2.3271
H -1.6716 1.5823 -1.7731
C -0.3912 -0.1033 0.8277
H -1.3313 1.5359 4.2719
C -0.7263 1.4014 0.8469
H -3.2796 0.9784 -0.0876
C -0.3596 -0.2297 3.3335
C 2.1081 -0.3654 -2.0419
N 2.1593 -1.7589 -4.0302
C 0.2741 -0.5227 -0.4589
H 0.1538 1.9673 0.5142
H 1.9824 0.7664 -0.2406
H -0.1774 -2.6223 -3.1006
C -0.3072 -1.4774 -1.2897
Si -2.0958 1.8156 -0.3788
C 1.5136 -1.3211 -2.8690
H -1.1355 -0.9943 3.4404
H 1.5366 -2.1365 -4.7251
H -1.2555 -1.9182 -1.0075
H -1.5348 2.8697 2.3052
C -0.9871 1.1331 3.3271

### Nc1ccc([C@H]2CCC=C[C@H]2c2cccs2)cc1, C16H17NS

Harmonic vibrations (cm^-1): 26, 29, 50, 79, 99, 120, 175, 191, 221, 263, 267, 303, 317, 370, 414, 415, 418, 462, 516, 534, 539, 566, 591, 644, 650, 658, 666, 706, 720, 741, 744, 774, 821, 828, 834, 840, 858, 874, 882, 912, 916, 947, 969, 985, 989, 996, 1034, 1042, 1067, 1075, 1087, 1097, 1110, 1145, 1155, 1195, 1203, 1217, 1229, 1245, 1260, 1299, 1304, 1312, 1321, 1339, 1349, 1357, 1377, 1398, 1406, 1426, 1471, 1476, 1484, 1502, 1559, 1570, 1632, 1657, 1674, 1700, 3005, 3013, 3024, 3040, 3063, 3088, 3150, 3157, 3167, 3171, 3176, 3188, 3203, 3221, 3252, 3561, 3662
Zero-point energy: 182.7 kcal/mol
Entropy at 298.15 K (vibrations below 60 cm^-1 counted as 60): 524.8 J/(mol K)
Rotational constants (GHz): 0.586, 0.314, 0.239

35
Nc1ccc([C@H]2CCC=C[C@H]2c2cccs2)cc1 C16H17NS
C 2.5652 2.3119 1.2880
H 1.8236 -1.4392 -0.3053
C -2.7343 0.8660 -1.5709
C 1.3052 -3.2685 0.6933
N -2.4443 2.6345 -3.2112
C 0.0428 -0.7143 1.6399
H -2.8464 -0.6746 -0.0944
C 0.9692 -2.1170 -0.2467
C -0.2569 -1.3627 0.2593
H -0.9227 -0.4428 2.0778
C 0.3057 1.8387 1.4468
C 0.8160 0.5726 1.5484
H 2.2919 -3.6736 0.4603
H 0.7846 -2.4881 -1.2559
H 0.1140 1.9356 -3.0451
C 0.7147 -1.7045 2.5534
C -0.5406 1.3607 -2.4021
C -0.0069 0.3910 -1.5643
H 1.0980 3.8920 1.2007
H -3.8023 1.0439 -1.5681
C 1.3047 2.8373 1.2960
H 0.5982 -4.0908 0.5427
C -1.9128 1.6130 -2.4149
H -3.4102 2.4965 -3.4591
H 1.0637 0.2347 -1.5671
H -1.8921 2.8420 -4.0269
C 1.2670 -2.8441 2.1319
H -1.0371 -2.1074 0.4532
H -0.7561 2.0378 1.4555
H 1.7158 -3.5090 2.8604
S 2.5380 0.6096 1.4710
C -2.1885 -0.1041 -0.7396
H 3.5036 2.8328 1.2025
H 0.7480 -1.4487 3.6058
C -0.8188 -0.3611 -0.7152

### O=C(O)[C@H]1C=CCC[C@@H]1Br, C7H9BrO2

Harmonic vibrations (cm^-1): 48, 69, 124, 154, 224, 245, 282, 378, 402, 441, 530, 603, 628, 677, 691, 749, 787, 884, 899, 936, 982, 1000, 1013, 1057, 1099, 1128, 1153, 1191, 1208, 1244, 1266, 1276, 1303, 1354, 1373, 1378, 1418, 1426, 1484, 1501, 1702, 1823, 3028, 3049, 3054, 3078, 3107, 3122, 3165, 3185, 3766
Zero-point energy: 95.3 kcal/mol
Entropy at 298.15 K (vibrations below 60 cm^-1 counted as 60): 413.8 J/(mol K)
Rotational constants (GHz): 1.094, 0.845, 0.530

19
O=C(O)[C@H]1C=CCC[C@@H]1Br C7H9BrO2
C -0.1635 0.8815 -0.2300
H 0.2301 -2.5668 0.5370
C 1.5547 -0.9190 0.0825
O -1.7265 0.7495 -2.0737
C 0.6971 -0.1657 -0.9119
Br 1.8249 0.7029 -2.2507
H -0.9758 -1.1759 2.4568
C -0.4501 -0.8347 1.5740
C 0.6564 -1.6955 1.0422
H 0.0660 -0.8404 -1.4856
H 2.2307 -1.5906 -0.4436
C -1.2615 1.3650 -1.1534
H -2.4261 2.8052 -1.3872
H 2.1650 -0.2050 0.6391
H 0.4426 1.7498 0.0385
C -0.8088 0.3236 1.0204
H 1.2503 -2.0845 1.8703
O -1.7058 2.5820 -0.7836
H -1.5995 0.9187 1.4590

### O=C(O)[C@H]1C=CCC[C@H]1C(F)F, C8H10F2O2

Harmonic vibrations (cm^-1): 52, 64, 102, 144, 149, 195, 241, 318, 345, 382, 425, 467, 515, 556, 587, 603, 679, 700, 752, 759, 850, 892, 935, 975, 989, 1001, 1066, 1077, 1096, 1113, 1135, 1165, 1172, 1185, 1237, 1272, 1279, 1308, 1328, 1358, 1378, 1388, 1407, 1416, 1423, 1448, 1484, 1509, 1703, 1809, 3022, 3035, 3058, 3070, 3075, 3111, 3144, 3162, 3191, 3770
Zero-point energy: 110.2 kcal/mol
Entropy at 298.15 K (vibrations below 60 cm^-1 counted as 60): 433.4 J/(mol K)
Rotational constants (GHz): 1.093, 0.901, 0.597

22
O=C(O)[C@H]1C=CCC[C@H]1C(F)F C8H10F2O2
C -0.3543 -0.8714 1.9801
C -0.7821 0.2163 -1.7661
H 0.1517 -1.7773 0.0910
F 3.2094 -0.1604 -0.1912
C -1.4827 0.8088 0.5095
H 1.5238 -1.5657 1.1756
C -0.3323 0.8560 -0.4697
C 2.0473 0.0724 -0.8627
F 2.2188 1.2390 -1.5507
C 0.6042 -1.1029 0.8192
H -1.9618 0.5058 -3.1834
C -1.4788 0.0458 1.6033
O -0.4111 -0.8385 -2.2128
H -2.3334 1.4376 0.2848
H 1.9063 -0.7261 -1.5852
C 0.9227 0.2226 0.1339
O -1.7016 0.9813 -2.3843
H -0.1315 1.9016 -0.7087
H 0.1840 -0.4428 2.8309
H -0.7608 -1.8217 2.3288
H -2.3305 0.0941 2.2711
H 1.2927 0.9255 0.8867

### O=C(O)[C@H]1C=CCC[C@H]1[C@H]1CO1, C9H12O3

Harmonic vibrations (cm^-1): 50, 74, 78, 132, 165, 199, 261, 290, 337, 391, 402, 462, 557, 576, 608, 633, 691, 740, 773, 814, 867, 880, 903, 928, 958, 985, 989, 1008, 1043, 1080, 1094, 1116, 1137, 1157, 1163, 1183, 1196, 1241, 1253, 1279, 1291, 1300, 1323, 1341, 1372, 1388, 1396, 1435, 1470, 1486, 1499, 1535, 1706, 1815, 3023, 3026, 3038, 3069, 3071, 3099, 3113, 3137, 3162, 3192, 3210, 3771
Zero-point energy: 125.7 kcal/mol
Entropy at 298.15 K (vibrations below 60 cm^-1 counted as 60): 433.1 J/(mol K)
Rotational constants (GHz): 1.159, 0.959, 0.644

24
O=C(O)[C@H]1C=CCC[C@H]1[C@H]1CO1 C9H12O3
C -0.1540 1.4563 -1.8095
H -2.4630 0.2862 -0.5186
C 0.2330 1.8120 -0.5836
C -0.6096 -0.3879 0.3168
H -1.0862 -0.8226 1.1965
C -1.0014 0.2530 -2.0977
O 2.1045 1.3704 1.4673
H 0.8583 2.6828 -0.4421
O 0.2757 -2.6563 -0.1389
H 2.1666 -2.5087 0.8244
C 0.5656 -1.2601 -0.0411
C 1.1317 -2.2068 0.9175
H -0.3911 -0.5008 -2.6045
C -1.6181 -0.3319 -0.8307
C 0.9686 1.0263 1.6580
H 1.3181 0.5658 3.4329
H 0.1714 2.0526 -2.6531
H -1.9979 -1.3352 -1.0221
C -0.1557 1.0463 0.6505
H 0.6993 -2.2683 1.9083
H 1.2187 -0.8899 -0.8248
H -1.7879 0.5193 -2.8054
O 0.5469 0.5521 2.8522
H -0.9934 1.5455 1.1478